Bond lengths and angles, calculated (isolated molecules, atoms numbered as in the SMILES, hydrogens last)

O/N=C\n1ncnc1Cl:

bond: length (Å)
O1-N2: 1.366
N2=C3: 1.276
C3-N4: 1.408
N4:N5: 1.364
N5:C6: 1.317
C6:N7: 1.359
N7:C8: 1.309
C8-Cl9: 1.691
C8:N4: 1.355

angle: value (degrees)
O1-N2-C3: 119.7
N2-C3-N4: 128.2
C3-N4-N5: 123.3
C3-N4-C8: 128.7
N5-N4-C8: 108.1
N4-N5-C6: 102.9
N5-C6-N7: 115.1
C6-N7-C8: 102.4
N7-C8-Cl9: 125.9
N7-C8-N4: 111.5
Cl9-C8-N4: 122.6

CCc1cnc([N+](=O)[O-])cn1:

bond: length (Å)
C1-C2: 1.528
C2-C3: 1.497
C3:C4: 1.399
C4:N5: 1.329
N5:C6: 1.314
C6-N7: 1.481
N7=O8: 1.225
N7-O9: 1.213
C6:C10: 1.387
C10:N11: 1.332
N11:C3: 1.337

angle: value (degrees)
C1-C2-C3: 111.3
C2-C3-C4: 121.8
C2-C3-N11: 117.5
C4-C3-N11: 120.7
C3-C4-N5: 122.4
C4-N5-C6: 115.3
N5-C6-N7: 116.4
N5-C6-C10: 124.3
N7-C6-C10: 119.3
C6-N7-O8: 115.9
C6-N7-O9: 118.2
O8-N7-O9: 125.9
C6-C10-N11: 120.0
C10-N11-C3: 117.3

C=C[C@]12NC[C@H]3[C@@H](C)CN[C@@]3(Br)[C@H](NN)[C@@]1(/C=N\O)O2:

bond: length (Å)
C1=C2: 1.333
C2-C3: 1.483
C3-N4: 1.418
N4-C5: 1.465
C5-C6: 1.527
C6-C7: 1.547
C7-C8: 1.520
C7-C9: 1.545
C9-N10: 1.458
N10-C11: 1.370
C11-Br12: 2.168
C11-C13: 1.520
C13-N14: 1.449
N14-N15: 1.426
C13-C16: 1.531
C16-C17: 1.494
C17=N18: 1.275
N18-O19: 1.397
C16-O20: 1.426
C16-C3: 1.485
O20-C3: 1.442
C11-C6: 1.526

angle: value (degrees)
C1-C2-C3: 123.7
C2-C3-N4: 119.6
C2-C3-C16: 119.6
C2-C3-O20: 112.7
N4-C3-C16: 116.6
N4-C3-O20: 114.0
C16-C3-O20: 58.3
C3-N4-C5: 120.0
N4-C5-C6: 114.2
C5-C6-C7: 112.3
C5-C6-C11: 112.4
C7-C6-C11: 101.1
C6-C7-C8: 116.5
C6-C7-C9: 104.2

C[C@H]1CCCC[C@H](C(=O)Oc2nncc3onnc23)C1:

bond: length (Å)
C1-C2: 1.524
C2-C3: 1.530
C3-C4: 1.525
C4-C5: 1.528
C5-C6: 1.528
C6-C7: 1.542
C7-C8: 1.504
C8=O9: 1.195
C8-O10: 1.385
O10-C11: 1.363
C11:N12: 1.311
N12:N13: 1.350
N13:C14: 1.321
C14:C15: 1.401
C15:O16: 1.324
O16:N17: 1.493
N17:N18: 1.237
N18:C19: 1.387
C7-C20: 1.527
C20-C2: 1.534
C19:C11: 1.396
C19:C15: 1.371

angle: value (degrees)
C1-C2-C3: 109.6
C1-C2-C20: 109.6
C3-C2-C20: 111.5
C2-C3-C4: 116.4
C3-C4-C5: 116.2
C4-C5-C6: 113.3
C5-C6-C7: 114.4
C6-C7-C8: 108.6
C6-C7-C20: 115.9
C8-C7-C20: 110.0
C7-C8-O9: 128.1
C7-C8-O10: 110.1
O9-C8-O10: 121.8
C8-O10-C11: 115.8

C[S@](=O)CC[C@H](Cl)C#N:

bond: length (Å)
C1-S2: 1.792
S2=O3: 1.486
S2-C4: 1.807
C4-C5: 1.523
C5-C6: 1.529
C6-Cl7: 1.791
C6-C8: 1.461
C8#N9: 1.156

angle: value (degrees)
C1-S2-O3: 106.8
C1-S2-C4: 96.3
O3-S2-C4: 106.7
S2-C4-C5: 110.4
C4-C5-C6: 113.0
C5-C6-Cl7: 110.6
C5-C6-C8: 110.6
Cl7-C6-C8: 108.6
C6-C8-N9: 177.7